Binding of pairs of molecules (calculated, isolated molecules, best geometry found, against the relaxed molecules far apart, from a machine-learned potential, ±0.004 eV)

pair: binding energy (eV)
c1ccncc1 with c1ccc2ccccc2c1: 0.217
O=C=C[C@@H]1CO1 with CNC(C)=O: 0.300
C[C@@H](F)C#N with CC(=O)O: 0.386